Electron affinities of radicals (computed, gas phase, 298.15 K, from a machine-learned potential, ±0.03 eV)

radical: anion; electron affinity (eV)
[CH2]S(=O)(=O)c1cc(C2CC2)cc(C=O)n1: [CH2-]S(=O)(=O)c1cc(C2CC2)cc(C=O)n1; 2.596